**Computed enthalpies of isomers (gas phase, 298.15 K, ±1.2 kJ/mol)**

C7H8ClN

isomer: relative enthalpy (kJ/mol)
- C#CCC[C@H](C#N)CCl: 191.3
- N#C[C@H]1C[C@@H]1/C=C/CCl: 162.4
- ClCNc1ccccc1: 5.0
- CCc1ccnc(Cl)c1: 0.0

C11H16N2O4S

- CC(C)(C)c1cc(S(=O)(=O)N/C=N/O)ccc1O: 14.1
- CC(C)(C)c1cc(S(=O)(=O)N/C=N\O)ccc1O: 0.0

C12H20BrO3P

- CC(=O)[C@H]1C[C@@H](Br)[C@H](O)C[C@@]1(C(C)=O)P(C)C: 14.8
- CC(=O)[C@H]1C[C@H](Br)[C@@H](O)C[C@]1(C(C)=O)P(C)C: 5.6
- CC(=O)[C@H]1C[C@H](Br)[C@H](O)C[C@@]1(C(C)=O)P(C)C: 0.0